Tautomeric equilibria, calculated (isolated molecules, 298.15 K, machine-learned potential, ±0.019 eV):

tautomer A: tautomer B | ΔH (A to B) (eV) | ΔG (A to B) (eV) | B at equilibrium (%)
- CC(=O)OCN=CCC#N: C=C(O)OCN=CCC#N | 1.073 | 1.118 | <1
- C#CC1CC(Cl)C(=O)O1: C#CC1CC(Cl)=C(O)O1 | 0.990 | 0.970 | <1